Geometry, computed (gas phase, Å, at the energy minimum)

28
C9H16O3
O 2.263 1.364 4.036
H 0.519 0.225 -3.078
C -0.037 -1.256 -0.848
H -0.290 -2.158 -3.384
C -1.227 -1.881 -2.899
C 1.032 -0.528 1.112
H -1.118 0.811 -3.387
H 1.935 3.220 4.741
C 1.610 2.617 3.902
H 1.895 3.096 2.965
H 0.528 2.488 3.931
H -2.217 0.414 -0.516
C -0.436 0.468 -2.608
H 2.524 -0.469 3.248
O 1.575 -1.603 1.207
H -0.431 -2.132 -0.332
H -1.634 -2.769 -2.413
O 0.185 -0.213 0.112
H 0.917 -1.529 -1.300
H 0.626 1.504 1.820
C -2.345 -0.390 -1.239
C -1.016 -0.750 -1.896
C 1.180 0.605 2.033
H -1.928 -1.569 -3.673
H -3.063 -0.063 -1.992
C 1.995 0.460 3.089
H -0.273 1.288 -1.910
H -2.769 -1.252 -0.721

Structure: CO/C=C/C(=O)OCC(C)(C)C

23
C8H12O3
H -0.023 2.582 0.132
H -1.891 2.634 1.800
O 2.819 -2.995 0.667
H -2.884 1.565 0.711
H 1.286 -4.282 0.135
H -2.034 1.038 -1.598
H 1.198 -3.627 1.790
H -2.769 3.288 -1.102
C -2.050 3.358 -0.298
H 3.102 -1.141 -0.057
C -1.003 2.284 -0.207
C -2.122 2.326 0.792
H 2.437 -4.838 1.375
C 2.324 -1.852 0.182
C 1.868 -3.991 1.010
O -0.604 -0.065 -0.719
C 0.725 -0.216 -0.568
C -1.018 1.210 -1.246
C 1.035 -1.541 -0.020
H 0.214 -2.203 0.197
H -1.763 4.363 -0.033
O 1.530 0.640 -0.857
H -0.376 1.465 -2.087

Structure: CO/C=C/C(=O)OCC1CC1

23
C8H12O3
C -0.522 0.339 -0.329
C 2.139 -2.093 -0.128
H -2.107 -0.605 0.842
O -2.584 2.429 -0.403
H 2.775 -2.967 1.812
O -0.072 1.232 -1.004
H 4.150 -3.021 -0.298
C -2.762 1.267 0.232
C -1.849 0.287 0.294
H 1.387 -0.832 -1.702
H -3.414 4.205 -0.875
H 2.044 0.036 -0.316
O 0.166 -0.789 -0.040
H -3.895 3.583 0.718
H -4.580 2.869 -0.767
H -3.721 1.138 0.724
H 1.660 -3.017 -0.420
C 2.816 -2.073 1.210
H 2.781 -1.147 1.763
C -3.692 3.317 -0.320
C 3.640 -2.105 -0.048
C 1.480 -0.848 -0.616
H 4.161 -1.202 -0.330

Structure: CO/C=C\C(=O)OCC1CC1

17
C5H8O4
H -0.501 3.562 1.320
O 0.290 -2.811 -0.664
H -0.236 3.156 -1.422
C 0.957 -3.149 0.545
C -0.671 2.997 0.412
H 0.312 -2.960 1.403
H 1.877 -2.572 0.644
O 0.027 3.605 -0.612
O -0.939 1.088 -1.322
H 1.186 -4.206 0.477
O -0.175 1.680 0.706
C -0.080 -1.537 -0.795
H -0.569 -1.350 -1.741
C -0.399 0.788 -0.277
H 0.564 -0.657 1.048
H -1.733 2.907 0.189
C 0.091 -0.541 0.088

Structure: CO/C=C/C(=O)OCO

17
C5H8O4
C -0.059 -0.897 -0.682
H -0.797 -1.405 3.603
H 1.797 2.441 -1.463
O -0.408 -1.051 1.656
C -0.374 -1.578 0.431
O 0.525 0.923 -1.986
C 0.915 2.300 -2.088
C -0.737 -1.978 2.685
H 0.037 -2.739 2.778
H 1.144 2.445 -3.136
C 0.296 0.520 -0.716
H -0.076 -1.429 -1.620
H -0.208 3.094 -0.792
O -0.106 3.166 -1.747
O 0.379 1.270 0.231
H -1.699 -2.450 2.486
H -0.628 -2.632 0.359

Structure: CO/C=C\C(=O)OCO

26
C11H11ClO3
C 1.339 -0.287 0.439
C 0.059 -2.168 -0.196
H 2.806 4.085 1.710
H -1.750 -0.705 1.206
C 2.977 3.240 2.377
O 2.370 2.062 1.859
C -3.303 -0.402 -0.243
H -3.937 0.173 0.415
O 1.126 -1.248 -0.493
C -2.083 -0.901 0.197
H 0.323 -3.072 -0.738
H 2.907 0.364 -0.935
H 0.050 -2.366 0.873
H 2.506 3.430 3.334
H -3.245 -1.566 -3.430
H 4.047 3.091 2.519
C 2.866 1.657 0.687
C -1.694 -1.875 -1.965
H -1.070 -2.451 -2.636
H 3.679 2.254 0.284
C -1.268 -1.641 -0.659
Cl -5.224 -0.030 -2.102
C -3.704 -0.648 -1.549
O 0.707 -0.203 1.463
C 2.428 0.589 0.003
C -2.911 -1.383 -2.420

Structure: CO/C=C\C(=O)OCc1ccc(Cl)cc1